Conformers of CC(C)(C)CC(=O)/N=C\[Si](C)(C)C, calculated (isolated molecules, atoms numbered as in the SMILES, hydrogens last, ±0.4 kJ/mol)

conformer	shape	energy above the lowest (kJ/mol)
1	C1-C2-C5-C6 60°; C2-C5-C6-O7 6°; C5-C6-N8-C9 -121°; N8-C9-Si10-C11 -84°	0.0
2	C1-C2-C5-C6 59°; C2-C5-C6-O7 79°; C5-C6-N8-C9 -122°; N8-C9-Si10-C11 -86°	0.2